Calculated electron affinities of radicals (gas phase, 298.15 K, from a machine-learned potential, ±0.5 kcal/mol):

radical	anion	electron affinity (kcal/mol)
[CH2]S(=O)n1cccc1	[CH2-]S(=O)n1cccc1	58.2